Calculated tautomers (isolated molecules, 298.15 K, ±0.03 eV):

| tautomer A | tautomer B | ΔH (A to B) (eV) | ΔG (A to B) (eV) |
| --- | --- | --- | --- |
| C#CC=C(O)C=Cc1ccc([N+](=O)[O-])cc1 | C#CCC(=O)C=Cc1ccc([N+](=O)[O-])cc1 | 0.004 | -0.025 |